# Computed conformers (isolated molecules, atoms numbered as in the SMILES, hydrogens last, machine-learned potential, ±0.4 kJ/mol)

## N#Cc1ccc(COCOCBr)cc1

conformer	shape	energy above the lowest (kJ/mol)
1	C5-C6-C7-O8 -55°; C6-C7-O8-C9 -68°; C7-O8-C9-O10 -67°; O8-C9-O10-C11 -63°; C9-O10-C11-Br12 -73°	0.0
2	C5-C6-C7-O8 -112°; C6-C7-O8-C9 94°; C7-O8-C9-O10 -65°; O8-C9-O10-C11 -64°; C9-O10-C11-Br12 -73°	1.0
3	C5-C6-C7-O8 143°; C6-C7-O8-C9 -69°; C7-O8-C9-O10 -156°; O8-C9-O10-C11 60°; C9-O10-C11-Br12 68°	9.4
4	C5-C6-C7-O8 -127°; C6-C7-O8-C9 62°; C7-O8-C9-O10 63°; O8-C9-O10-C11 -164°; C9-O10-C11-Br12 -71°	9.8
5	C5-C6-C7-O8 -24°; C6-C7-O8-C9 166°; C7-O8-C9-O10 68°; O8-C9-O10-C11 -177°; C9-O10-C11-Br12 74°	10.8

## C/N=C/C=C/C(=O)OC

conformer	shape	energy above the lowest (kJ/mol)
1	N2-C3-C4-C5 180°; C4-C5-C6-O7 -1°; C5-C6-O8-C9 180°	0.0
2	N2-C3-C4-C5 180°; C4-C5-C6-O7 179°; C5-C6-O8-C9 -180°	1.3
3	N2-C3-C4-C5 -1°; C4-C5-C6-O7 0°; C5-C6-O8-C9 -180°	17.2

## C/N=C/C=C\C(=O)OC

conformer	shape	energy above the lowest (kJ/mol)
1	N2-C3-C4-C5 -180°; C4-C5-C6-O7 2°; C5-C6-O8-C9 -180°	0.0
2	N2-C3-C4-C5 -178°; C4-C5-C6-O7 -2°; C5-C6-O8-C9 -179°	4.8
3	N2-C3-C4-C5 179°; C4-C5-C6-O7 175°; C5-C6-O8-C9 -180°	7.1
4	N2-C3-C4-C5 26°; C4-C5-C6-O7 -121°; C5-C6-O8-C9 -175°	26.1

## C/N=C\C=C/C(=O)OC

conformer	shape	energy above the lowest (kJ/mol)
1	N2-C3-C4-C5 179°; C4-C5-C6-O7 0°; C5-C6-O8-C9 -180°	0.0
2	N2-C3-C4-C5 178°; C4-C5-C6-O7 -3°; C5-C6-O8-C9 -180°	0.3
3	N2-C3-C4-C5 -177°; C4-C5-C6-O7 3°; C5-C6-O8-C9 180°	0.3
4	N2-C3-C4-C5 179°; C4-C5-C6-O7 172°; C5-C6-O8-C9 180°	5.1
5	N2-C3-C4-C5 -173°; C4-C5-C6-O7 179°; C5-C6-O8-C9 180°	5.5

## C/N=C\C=C\C(=O)OC

conformer	shape	energy above the lowest (kJ/mol)
1	N2-C3-C4-C5 180°; C4-C5-C6-O7 0°; C5-C6-O8-C9 180°	0.0
2	N2-C3-C4-C5 -179°; C4-C5-C6-O7 180°; C5-C6-O8-C9 -180°	2.1
3	N2-C3-C4-C5 -180°; C4-C5-C6-O7 -180°; C5-C6-O8-C9 -180°	2.7
4	N2-C3-C4-C5 -42°; C4-C5-C6-O7 -2°; C5-C6-O8-C9 179°	12.4
5	N2-C3-C4-C5 -43°; C4-C5-C6-O7 178°; C5-C6-O8-C9 180°	15.2

## OB(O)[C@]1(/N=N/c2ccccc2)CCO1

conformer	shape	energy above the lowest (kJ/mol)
1	H16-O1-B2-O3 176°; O1-B2-O3-H17 -177°; O1-B2-C4-N5 51°; B2-C4-N5-N6 -63°; N5-N6-C7-C8 -7°; hydrogen bond O1-H···N6 2.13 Å; hydrogen bond O3-H···O15 2.19 Å	0.0
2	H16-O1-B2-O3 -179°; O1-B2-O3-H17 1°; O1-B2-C4-N5 -121°; B2-C4-N5-N6 -96°; N5-N6-C7-C8 179°; hydrogen bond O1-H···O15 2.12 Å	5.7
3	H16-O1-B2-O3 -179°; O1-B2-O3-H17 0°; O1-B2-C4-N5 37°; B2-C4-N5-N6 -51°; N5-N6-C7-C8 -6°; hydrogen bond O1-H···N6 1.96 Å	9.5
4	H16-O1-B2-O3 180°; O1-B2-O3-H17 -2°; O1-B2-C4-N5 -28°; B2-C4-N5-N6 -106°; N5-N6-C7-C8 14°	14.0
5	H16-O1-B2-O3 -2°; O1-B2-O3-H17 3°; O1-B2-C4-N5 -64°; B2-C4-N5-N6 -30°; N5-N6-C7-C8 -7°	32.6